Computed bond dissociation enthalpies (isolated molecules, 298.15 K, ±0.02 eV):

**COCC(N)(C#N)CF**

bond	radicals formed	bond dissociation enthalpy (eV)
C-O	[CH3] + N#CC(N)(C[O])CF	3.678
C-O	C[O] + [CH2]C(N)(C#N)CF	3.748
C-C	[CH2]OC + N#C[C](N)CF	3.040
C-N	COC[C](C#N)CF + [NH2]	3.475
C-C	COC[C](N)CF + [C]#N	4.680
C-C	COC[C](N)C#N + [CH2]F	3.206
C-F	[CH2]C(N)(C#N)COC + [F]	4.856
C-H	[CH2]OCC(N)(C#N)CF + [H]	4.214
C-H	CO[CH]C(N)(C#N)CF + [H]	4.182
N-H	COCC([NH])(C#N)CF + [H]	4.505
C-H	COCC(N)(C#N)[CH]F + [H]	4.389

**COCC(N)(C#N)CSC**

bond	radicals formed	bond dissociation enthalpy (eV)
C-O	[CH3] + CSCC(N)(C#N)C[O]	3.646
C-O	C[O] + [CH2]C(N)(C#N)CSC	3.775
C-C	[CH2]OC + CSC[C](N)C#N	2.954
C-N	COC[C](C#N)CSC + [NH2]	3.335
C-C	COC[C](N)CSC + [C]#N	4.760
C-C	COC[C](N)C#N + [CH2]SC	2.841
C-S	[CH2]C(N)(C#N)COC + C[S]	3.190
C-S	COCC(N)(C#N)C[S] + [CH3]	3.171
C-H	[CH2]OCC(N)(C#N)CSC + [H]	4.167
C-H	CO[CH]C(N)(C#N)CSC + [H]	4.112
N-H	COCC([NH])(C#N)CSC + [H]	4.448
C-H	COCC(N)(C#N)[CH]SC + [H]	4.087
C-H	[CH2]SCC(N)(C#N)COC + [H]	4.085

**COCC(N)(C#N)Cc1ccc(N)cc1**

bond	radicals formed	bond dissociation enthalpy (eV)
C-O	[CH3] + N#CC(N)(C[O])Cc1ccc(N)cc1	3.659
C-O	C[O] + [CH2]C(N)(C#N)Cc1ccc(N)cc1	3.791
C-C	[CH2]OC + N#C[C](N)Cc1ccc(N)cc1	3.109
C-N	COC[C](C#N)Cc1ccc(N)cc1 + [NH2]	3.451
C-C	COC[C](N)Cc1ccc(N)cc1 + [C]#N	4.861
C-C	COC[C](N)C#N + [CH2]c1ccc(N)cc1	2.722
C-C	[CH2]C(N)(C#N)COC + Nc1cc[c]cc1	4.628
C-N	COCC(N)(C#N)Cc1cc[c]cc1 + [NH2]	4.531
C-H	[CH2]OCC(N)(C#N)Cc1ccc(N)cc1 + [H]	4.208
C-H	CO[CH]C(N)(C#N)Cc1ccc(N)cc1 + [H]	4.197
N-H	COCC([NH])(C#N)Cc1ccc(N)cc1 + [H]	4.479
C-H	COCC(N)(C#N)[CH]c1ccc(N)cc1 + [H]	3.976
C-H	COCC(N)(C#N)Cc1[c]cc(N)cc1 + [H]	4.889
C-H	COCC(N)(C#N)Cc1c[c]c(N)cc1 + [H]	4.910
N-H	COCC(N)(C#N)Cc1ccc([NH])cc1 + [H]	3.956

**COCC(N)C#N**

bond	radicals formed	bond dissociation enthalpy (eV)
C-O	[CH3] + N#CC(N)C[O]	3.674
C-O	C[O] + [CH2]C(N)C#N	3.784
C-C	[CH2]OC + N#C[CH]N	3.087
C-N	COC[CH]C#N + [NH2]	3.443
C-C	COC[CH]N + [C]#N	4.834
C-H	[CH2]OCC(N)C#N + [H]	4.214
C-H	CO[CH]C(N)C#N + [H]	4.200
C-H	COC[C](N)C#N + [H]	3.585
N-H	COCC([NH])C#N + [H]	4.466

**COCCC(N)(C#N)c1cccs1**

bond	radicals formed	bond dissociation enthalpy (eV)
C-O	[CH3] + N#CC(N)(CC[O])c1cccs1	3.657
C-O	C[O] + [CH2]CC(N)(C#N)c1cccs1	3.674
C-C	[CH2]OC + [CH2]C(N)(C#N)c1cccs1	3.824
C-C	[CH2]COC + N#C[C](N)c1cccs1	2.826
C-N	COCC[C](C#N)c1cccs1 + [NH2]	2.833
C-C	COCC[C](N)c1cccs1 + [C]#N	4.127
C-C	COCC[C](N)C#N + [c]1cccs1	3.817
C-H	[CH2]OCCC(N)(C#N)c1cccs1 + [H]	4.192
C-H	CO[CH]CC(N)(C#N)c1cccs1 + [H]	4.077
C-H	COC[CH]C(N)(C#N)c1cccs1 + [H]	4.399
N-H	COCCC([NH])(C#N)c1cccs1 + [H]	4.488
C-H	COCCC(N)(C#N)c1[c]ccs1 + [H]	5.058
C-H	COCCC(N)(C#N)c1c[c]cs1 + [H]	4.923
C-H	COCCC(N)(C#N)c1cc[c]s1 + [H]	5.096

**COc1ccc(C(C)(N)C#N)cc1**

bond	radicals formed	bond dissociation enthalpy (eV)
C-O	[CH3] + CC(N)(C#N)c1ccc([O])cc1	2.855
C-O	C[O] + CC(N)(C#N)c1cc[c]cc1	4.438
C-C	COc1cc[c]cc1 + C[C](N)C#N	3.778
C-C	COc1ccc([C](N)C#N)cc1 + [CH3]	2.887
C-N	COc1ccc([C](C)C#N)cc1 + [NH2]	2.915
C-C	COc1ccc([C](C)N)cc1 + [C]#N	4.415
C-H	[CH2]Oc1ccc(C(C)(N)C#N)cc1 + [H]	4.242
C-H	COc1[c]cc(C(C)(N)C#N)cc1 + [H]	4.888
C-H	COc1c[c]c(C(C)(N)C#N)cc1 + [H]	4.902
C-H	[CH2]C(N)(C#N)c1ccc(OC)cc1 + [H]	4.486
N-H	COc1ccc(C(C)([NH])C#N)cc1 + [H]	4.468

**COc1ccc(C(N)(C#N)CSC)cc1**

bond	radicals formed	bond dissociation enthalpy (eV)
C-O	[CH3] + CSCC(N)(C#N)c1ccc([O])cc1	2.856
C-O	C[O] + CSCC(N)(C#N)c1cc[c]cc1	4.437
C-C	COc1cc[c]cc1 + CSC[C](N)C#N	3.730
C-N	COc1ccc([C](C#N)CSC)cc1 + [NH2]	2.939
C-C	COc1ccc([C](N)CSC)cc1 + [C]#N	4.339
C-C	COc1ccc([C](N)C#N)cc1 + [CH2]SC	2.579
C-S	[CH2]C(N)(C#N)c1ccc(OC)cc1 + C[S]	3.280
C-S	COc1ccc(C(N)(C#N)C[S])cc1 + [CH3]	3.224
C-H	[CH2]Oc1ccc(C(N)(C#N)CSC)cc1 + [H]	4.242
C-H	COc1[c]cc(C(N)(C#N)CSC)cc1 + [H]	4.934
C-H	COc1c[c]c(C(N)(C#N)CSC)cc1 + [H]	4.903
N-H	COc1ccc(C([NH])(C#N)CSC)cc1 + [H]	4.523
C-H	COc1ccc(C(N)(C#N)[CH]SC)cc1 + [H]	4.161
C-H	[CH2]SCC(N)(C#N)c1ccc(OC)cc1 + [H]	4.124

**COc1ccc(CC(N)(C#N)c2cccs2)cc1**

bond	radicals formed	bond dissociation enthalpy (eV)
C-O	[CH3] + N#CC(N)(Cc1ccc([O])cc1)c1cccs1	2.819
C-O	C[O] + N#CC(N)(Cc1cc[c]cc1)c1cccs1	4.431
C-C	COc1cc[c]cc1 + [CH2]C(N)(C#N)c1cccs1	4.657
C-C	[CH2]c1ccc(OC)cc1 + N#C[C](N)c1cccs1	2.357
C-N	COc1ccc(C[C](C#N)c2cccs2)cc1 + [NH2]	2.906
C-C	COc1ccc(C[C](N)c2cccs2)cc1 + [C]#N	4.275
C-C	COc1ccc(C[C](N)C#N)cc1 + [c]1cccs1	4.015
C-H	[CH2]Oc1ccc(CC(N)(C#N)c2cccs2)cc1 + [H]	4.243
C-H	COc1[c]cc(CC(N)(C#N)c2cccs2)cc1 + [H]	4.886
C-H	COc1c[c]c(CC(N)(C#N)c2cccs2)cc1 + [H]	4.898
C-H	COc1ccc([CH]C(N)(C#N)c2cccs2)cc1 + [H]	4.052
N-H	COc1ccc(CC([NH])(C#N)c2cccs2)cc1 + [H]	4.518
C-H	COc1ccc(CC(N)(C#N)c2[c]ccs2)cc1 + [H]	5.042
C-H	COc1ccc(CC(N)(C#N)c2c[c]cs2)cc1 + [H]	5.012
C-H	COc1ccc(CC(N)(C#N)c2cc[c]s2)cc1 + [H]	5.097